**Tautomers, calculated (gas phase, 298.15 K, ±2 kJ/mol)**

tautomer A	tautomer B	ΔH (A to B) (kJ/mol)	ΔG (A to B) (kJ/mol)
C#CC1CN(NC(=C)O)CCO1	C#CC1CN(NC(C)=O)CCO1	-89.1	-93.0
C#CC1CN(N=C(C)O)CCO1	C#CC1CN(NC(C)=O)CCO1	-15.1	-18.4